**Conformers (calculated, gas phase, atoms numbered as in the SMILES, hydrogens last, machine-learned potential, ±0.004 eV)**

O=C[C@H](S)COC(F)(F)F

conformer	shape	ΔE (eV)
1	O1-C2-C3-S4 141°; C2-C3-S4-H13 -70°; C2-C3-C5-O6 70°; C3-C5-O6-C7 -176°; C5-O6-C7-F8 -179°	0.000
2	O1-C2-C3-S4 116°; C2-C3-S4-H13 -57°; C2-C3-C5-O6 -171°; C3-C5-O6-C7 -173°; C5-O6-C7-F8 -59°	0.004
3	O1-C2-C3-S4 -104°; C2-C3-S4-H13 63°; C2-C3-C5-O6 -63°; C3-C5-O6-C7 178°; C5-O6-C7-F8 60°	0.044
4	O1-C2-C3-S4 -107°; C2-C3-S4-H13 -61°; C2-C3-C5-O6 -61°; C3-C5-O6-C7 179°; C5-O6-C7-F8 -60°	0.048
5	O1-C2-C3-S4 97°; C2-C3-S4-H13 -55°; C2-C3-C5-O6 -91°; C3-C5-O6-C7 79°; C5-O6-C7-F8 172°	0.049

O=C[C@H](S)Cc1cccs1

conformer	shape	ΔE (eV)
1	O1-C2-C3-S4 105°; C2-C3-S4-H13 -60°; C2-C3-C5-C6 -71°; C3-C5-C6-C7 91°	0.000
2	O1-C2-C3-S4 136°; C2-C3-S4-H13 -70°; C2-C3-C5-C6 74°; C3-C5-C6-C7 -79°	0.018
3	O1-C2-C3-S4 -107°; C2-C3-S4-H13 61°; C2-C3-C5-C6 -65°; C3-C5-C6-C7 -80°	0.067
4	O1-C2-C3-S4 125°; C2-C3-S4-H13 168°; C2-C3-C5-C6 -175°; C3-C5-C6-C7 -104°	0.070
5	O1-C2-C3-S4 -146°; C2-C3-S4-H13 -71°; C2-C3-C5-C6 58°; C3-C5-C6-C7 -84°	0.081

O=C[C@H]([SiH3])CB(O)O

conformer	shape	ΔE (eV)
1	O1-C2-C3-Si4 107°; C2-C3-C5-B6 69°; C3-C5-B6-O7 -56°; C5-B6-O7-H16 3°; C5-B6-O8-H17 178°; hydrogen bond O7-H···O1 1.85 Å	0.000
2	O1-C2-C3-Si4 115°; C2-C3-C5-B6 -53°; C3-C5-B6-O7 152°; C5-B6-O7-H16 179°; C5-B6-O8-H17 179°	0.213
3	O1-C2-C3-Si4 -89°; C2-C3-C5-B6 -165°; C3-C5-B6-O7 -159°; C5-B6-O7-H16 3°; C5-B6-O8-H17 178°	0.213

O=C[C@H]([SiH3])C[SiH3]

conformer	shape	ΔE (eV)
1	O1-C2-C3-Si4 105°; C2-C3-C5-Si6 -75°	0.000
2	O1-C2-C3-Si4 111°; C2-C3-C5-Si6 -171°	0.027
3	O1-C2-C3-Si4 -89°; C2-C3-C5-Si6 -70°	0.056
4	O1-C2-C3-Si4 121°; C2-C3-C5-Si6 76°	0.063
5	O1-C2-C3-Si4 -88°; C2-C3-C5-Si6 -165°	0.081

O=C[C@H]([SiH3])Cc1ccco1

conformer	shape	ΔE (eV)
1	O1-C2-C3-Si4 109°; C2-C3-C5-C6 175°; C3-C5-C6-C7 -118°	0.000
2	O1-C2-C3-Si4 103°; C2-C3-C5-C6 -72°; C3-C5-C6-C7 100°	0.028
3	O1-C2-C3-Si4 111°; C2-C3-C5-C6 -179°; C3-C5-C6-C7 97°	0.041
4	O1-C2-C3-Si4 121°; C2-C3-C5-C6 81°; C3-C5-C6-C7 -89°	0.041
5	O1-C2-C3-Si4 -86°; C2-C3-C5-C6 -63°; C3-C5-C6-C7 115°	0.078

O=C[C@H]([SiH3])Cc1cccs1

conformer	shape	ΔE (eV)
1	O1-C2-C3-Si4 110°; C2-C3-C5-C6 176°; C3-C5-C6-C7 -109°	0.000
2	O1-C2-C3-Si4 121°; C2-C3-C5-C6 83°; C3-C5-C6-C7 -76°	0.030
3	O1-C2-C3-Si4 109°; C2-C3-C5-C6 -180°; C3-C5-C6-C7 73°	0.033
4	O1-C2-C3-Si4 -88°; C2-C3-C5-C6 -60°; C3-C5-C6-C7 108°	0.073
5	O1-C2-C3-Si4 -25°; C2-C3-C5-C6 75°; C3-C5-C6-C7 103°	0.098